Proton affinities (calculated, gas phase, 298.15 K, machine-learned potential, ±0.02 eV)

**COC(=O)C1CCCC1C(=O)N=[N+]=[N-]**

ion formed	atom	proton affinity (eV)
COC(=O)C1CCCC1C(=[OH+])N=[N+]=[N-]	O	9.352
COC(=[OH+])C1CCCC1C(=O)N=[N+]=[N-]	O	9.347

**C#CCNCC**

ion formed	atom	proton affinity (eV)
C#CC[NH2+]CC	N	9.630